**Effects of one substituent (computed, gas phase, 298.15 K, from a machine-learned potential, ±0.6 kcal/mol)**

**Bond dissociation enthalpy**

{"substituent": "4-pyridyl", "molecule": "c1cc(CCCC2CCC2)ccn1", "product": "[CH2]c1ccncc1 + [CH2]CC1CCC1", "bond_dissociation_enthalpy_kcal_per_mol": 78.6}
{"substituent": "cyclobutyl", "molecule": "C1CC(CCCC2CCC2)C1", "product": "[CH2]C1CCC1 + [CH2]CC1CCC1", "bond_dissociation_enthalpy_kcal_per_mol": 88.3}
{"substituent": "aminomethyl", "molecule": "NCCCCC1CCC1", "product": "[CH2]CN + [CH2]CC1CCC1", "bond_dissociation_enthalpy_kcal_per_mol": 89.0}
{"substituent": "H", "molecule": "CCCC1CCC1", "product": "[CH3] + [CH2]CC1CCC1", "bond_dissociation_enthalpy_kcal_per_mol": 89.4}
{"substituent": "fluoro", "molecule": "FCCCC1CCC1", "product": "[CH2]F + [CH2]CC1CCC1", "bond_dissociation_enthalpy_kcal_per_mol": 92.0}

{"substituent": "vinyl", "molecule": "C=CCCc1cccc(C#N)c1", "product": "[CH2]C=C + [CH2]c1cccc(C#N)c1", "bond_dissociation_enthalpy_kcal_per_mol": 63.4}
{"substituent": "methylthio", "molecule": "CSCCc1cccc(C#N)c1", "product": "[CH2]SC + [CH2]c1cccc(C#N)c1", "bond_dissociation_enthalpy_kcal_per_mol": 70.5}
{"substituent": "methyl", "molecule": "CCCc1cccc(C#N)c1", "product": "[CH2]C + [CH2]c1cccc(C#N)c1", "bond_dissociation_enthalpy_kcal_per_mol": 77.5}
{"substituent": "acetoxy", "molecule": "CC(=O)OCCc1cccc(C#N)c1", "product": "[CH2]OC(C)=O + [CH2]c1cccc(C#N)c1", "bond_dissociation_enthalpy_kcal_per_mol": 78.1}
{"substituent": "methylsulfonyl", "molecule": "CS(=O)(=O)CCc1cccc(C#N)c1", "product": "[CH2]S(C)(=O)=O + [CH2]c1cccc(C#N)c1", "bond_dissociation_enthalpy_kcal_per_mol": 81.3}

**Loss of water**

{"substituent": "vinyl", "molecule": "C=CCC(O)[Si](C)(C)C", "product": "C=CC=C[Si](C)(C)C + O", "reaction_enthalpy_kcal_per_mol": 2.9}
{"substituent": "4-methoxyphenyl", "molecule": "COc1ccc(CC(O)[Si](C)(C)C)cc1", "product": "COc1ccc(C=C[Si](C)(C)C)cc1 + O", "reaction_enthalpy_kcal_per_mol": 3.2}
{"substituent": "cyclobutyl", "molecule": "C[Si](C)(C)C(O)CC1CCC1", "product": "C[Si](C)(C)C=CC1CCC1 + O", "reaction_enthalpy_kcal_per_mol": 4.0}
{"substituent": "ethynyl", "molecule": "C#CCC(O)[Si](C)(C)C", "product": "C#CC=C[Si](C)(C)C + O", "reaction_enthalpy_kcal_per_mol": 4.3}
{"substituent": "fluoromethyl", "molecule": "C[Si](C)(C)C(O)CCF", "product": "C[Si](C)(C)C=CCF + O", "reaction_enthalpy_kcal_per_mol": 7.4}